Conformers, calculated (gas phase, atoms numbered as in the SMILES, hydrogens last, machine-learned potential, ±0.1 kcal/mol)

N#C[C@](O)(CC(N)=O)C(N)=O

conformer	shape	relative energy (kcal/mol)
1	C2-C3-O4-H12 -163°; C2-C3-C5-C6 -179°; C3-C5-C6-N7 143°; C5-C6-N7-H15 -176°; C2-C3-C9-N10 -91°; hydrogen bond O4-H···O8 1.83 Å	0.00
2	C2-C3-O4-H12 -78°; C2-C3-C5-C6 63°; C3-C5-C6-N7 -141°; C5-C6-N7-H15 9°; C2-C3-C9-N10 -112°; hydrogen bond O4-H···O8 1.82 Å	0.08
3	C2-C3-O4-H12 105°; C2-C3-C5-C6 -37°; C3-C5-C6-N7 120°; C5-C6-N7-H15 -9°; C2-C3-C9-N10 72°; hydrogen bond O4-H···O11 1.87 Å; hydrogen bond N10-H···O8 1.81 Å	0.34
4	C2-C3-O4-H12 89°; C2-C3-C5-C6 -167°; C3-C5-C6-N7 -71°; C5-C6-N7-H15 14°; C2-C3-C9-N10 88°; hydrogen bond O4-H···O11 2.01 Å; hydrogen bond N10-H···O8 2.23 Å	2.50

N#C[C@](O)(CC(N)=O)Cc1ccccc1

conformer	shape	relative energy (kcal/mol)
1	C2-C3-O4-H16 -76°; C2-C3-C5-C6 60°; C3-C5-C6-N7 -138°; C5-C6-N7-H19 12°; C2-C3-C9-C10 62°; hydrogen bond O4-H···O8 1.87 Å	0.00
2	C2-C3-O4-H16 -77°; C2-C3-C5-C6 61°; C3-C5-C6-N7 -140°; C5-C6-N7-H19 9°; C2-C3-C9-C10 172°; hydrogen bond O4-H···O8 1.85 Å	0.35
3	C2-C3-O4-H16 -75°; C2-C3-C5-C6 62°; C3-C5-C6-N7 -139°; C5-C6-N7-H19 176°; C2-C3-C9-C10 -60°; hydrogen bond O4-H···O8 1.86 Å	1.24